Reaction thermochemistry, computed (gas phase, 298.15 K, ±0.9 kcal/mol)

{"reaction": "COC1CC2CSCN(CO)C21SCn1cccn1 + ClCl (chlorine) → COC1CC2CSCN(CO)C21SCn1ccc(Cl)n1 + Cl (hydrogen chloride)", "type": "chlorination of the aromatic ring", "heat_of_reaction_kcal_per_mol": -27.7}
{"reaction": "COC1CC2CSCN(CO)C21SCn1cccn1 + ClCl (chlorine) → COC1CC2CSCN(CO)C21SCn1nccc1Cl + Cl (hydrogen chloride)", "type": "chlorination of the aromatic ring", "heat_of_reaction_kcal_per_mol": -25.6}
{"reaction": "COC1CC2CSCN(CO)C21SCn1cccn1 + O[N+](=O)[O-] (nitric acid) → COC1CC2CSCN(CO)C21SCn1nccc1[N+](=O)[O-] + O (water)", "type": "nitration of the aromatic ring with nitric acid", "heat_of_reaction_kcal_per_mol": -21.8}
{"reaction": "COC1CC2CSCN(CO)C21SCn1cccn1 + OO (hydrogen peroxide) → COC1CC2CS(=O)CN(CO)C21SCn1cccn1 + O (water)", "type": "oxidation of the sulfur atom with hydrogen peroxide", "heat_of_reaction_kcal_per_mol": -54.2}
{"reaction": "COC1CC2CSCN(CO)C21SCn1cccn1 + OO (hydrogen peroxide) → COC1CC2CSCN(CO)C21S(=O)Cn1cccn1 + O (water)", "type": "oxidation of the sulfur atom with hydrogen peroxide", "heat_of_reaction_kcal_per_mol": -45.9}
{"reaction": "COC1CC2CSCN(CO)C21SCn1cccn1 + ClCl (chlorine) → COC1CC2CSC(Cl)N(CO)C21SCn1cccn1 + Cl (hydrogen chloride)", "type": "chlorination of a saturated carbon", "heat_of_reaction_kcal_per_mol": -28.2}
{"reaction": "COC1CC2CSCN(CO)C21SCn1cccn1 + [H][H] (hydrogen) → COC(C)C1(SCn2cccn2)CCSCN1CO", "type": "opening of the four-membered ring with hydrogen", "heat_of_reaction_kcal_per_mol": -27.5}
{"reaction": "COC1CC2CSCN(CO)C21SCn1cccn1 + O[N+](=O)[O-] (nitric acid) → COC1CC2CSCN(CO)C21SCn1cc([N+](=O)[O-])cn1 + O (water)", "type": "nitration of the aromatic ring with nitric acid", "heat_of_reaction_kcal_per_mol": -26.3}
{"reaction": "COC1CC2N([Si](C)(C)C)CCC2(NN)C1 + ClCl (chlorine) → COC1CC2N([Si](C)(C)C)C(Cl)CC2(NN)C1 + Cl (hydrogen chloride)", "type": "chlorination of a saturated carbon", "heat_of_reaction_kcal_per_mol": -38.7}
{"reaction": "COC1CC2N([Si](C)(C)C)CCC2(NN)C1 + ClCl (chlorine) → COC1CC2(NN)CCN([Si](C)(C)C)C2C1Cl + Cl (hydrogen chloride)", "type": "chlorination of a saturated carbon", "heat_of_reaction_kcal_per_mol": -29.4}
{"reaction": "COC1CCC(CN)COC(OC(F)(F)F)C1 + C (methane) → CN (methylamine) + COC1CCC(C)COC(OC(F)(F)F)C1", "type": "exchange of groups with methane", "heat_of_reaction_kcal_per_mol": 5.0}
{"reaction": "COC1CCC(CN)COC(OC(F)(F)F)C1 + ClCl (chlorine) → COC1CCC(C(N)Cl)COC(OC(F)(F)F)C1 + Cl (hydrogen chloride)", "type": "chlorination of a saturated carbon", "heat_of_reaction_kcal_per_mol": -32.7}
{"reaction": "COC1CCC(CN)COC(OC(F)(F)F)C1 + ClCl (chlorine) → COC1CCC(CN)COC(OC(F)(F)F)C1Cl + Cl (hydrogen chloride)", "type": "chlorination of a saturated carbon", "heat_of_reaction_kcal_per_mol": -25.9}
{"reaction": "COC1CCC(CN2CCCS2)S1 + OO (hydrogen peroxide) → COC1CCC(CN2CCCS2)S1=O + O (water)", "type": "oxidation of the sulfur atom with hydrogen peroxide", "heat_of_reaction_kcal_per_mol": -47.7}
{"reaction": "COC1CCC(CN2CCCS2)S1 + ClCl (chlorine) → COC1CCC(CN2SCCC2Cl)S1 + Cl (hydrogen chloride)", "type": "chlorination of a saturated carbon", "heat_of_reaction_kcal_per_mol": -35.2}
{"reaction": "COC1CCC(CN2CCCS2)S1 + ClCl (chlorine) → COC1(Cl)CCC(CN2CCCS2)S1 + Cl (hydrogen chloride)", "type": "chlorination of a saturated carbon", "heat_of_reaction_kcal_per_mol": -30.4}
{"reaction": "COC1CCC(CN2CCCS2)S1 + C (methane) → CN1CCCS1 + COC1CCC(C)S1", "type": "exchange of groups with methane", "heat_of_reaction_kcal_per_mol": 5.1}
{"reaction": "COC1CCC(F)CN1 + ClCl (chlorine) → COC1(Cl)CCC(F)CN1 + Cl (hydrogen chloride)", "type": "chlorination of a saturated carbon", "heat_of_reaction_kcal_per_mol": -37.1}
{"reaction": "COC1CCC(F)CN1 + ClCl (chlorine) → COC1NCC(F)CC1Cl + Cl (hydrogen chloride)", "type": "chlorination of a saturated carbon", "heat_of_reaction_kcal_per_mol": -30.5}
{"reaction": "COC1CCC(NC(=O)C[N+](=O)[O-])NCN1 + O (water) → COC1CCC(N)NCN1 + O=C(O)C[N+](=O)[O-]", "type": "hydrolysis of the C(=O)-N bond", "heat_of_reaction_kcal_per_mol": 10.0}
{"reaction": "COC1CCC(NC(=O)C[N+](=O)[O-])NCN1 + 3 [H][H] (hydrogen) → COC1CCC(NC(=O)CN)NCN1 + 2 O (water)", "type": "reduction of the nitro group with hydrogen", "heat_of_reaction_kcal_per_mol": -105.7}
{"reaction": "COC1CCC(NC(=O)C[N+](=O)[O-])NCN1 + C (methane) → COC1CCC(NC(C)=O)NCN1 + C[N+](=O)[O-] (nitromethane)", "type": "exchange of groups with methane", "heat_of_reaction_kcal_per_mol": 2.2}
{"reaction": "COC1CCC(NC(=O)C[N+](=O)[O-])NCN1 + ClCl (chlorine) → COC1CCC(NC(=O)C(Cl)[N+](=O)[O-])NCN1 + Cl (hydrogen chloride)", "type": "chlorination of a saturated carbon", "heat_of_reaction_kcal_per_mol": -21.2}
{"reaction": "COC1CCC(NC(=O)C[N+](=O)[O-])NCN1 + ClCl (chlorine) → COC1CCC(Cl)(NC(=O)C[N+](=O)[O-])NCN1 + Cl (hydrogen chloride)", "type": "chlorination of a saturated carbon", "heat_of_reaction_kcal_per_mol": -30.9}
{"reaction": "COC1CCC(NC(=O)C[N+](=O)[O-])NCN1 + C (methane) → CC[N+](=O)[O-] + COC1CCC(NC=O)NCN1", "type": "exchange of groups with methane", "heat_of_reaction_kcal_per_mol": 5.4}
{"reaction": "COC1CCC(NC(=O)c2cnccn2)C1 + ClCl (chlorine) → O=C(NC1CCC(OCCl)C1)c1cnccn1 + Cl (hydrogen chloride)", "type": "chlorination of a saturated carbon", "heat_of_reaction_kcal_per_mol": -30.9}
{"reaction": "COC1CCC(NC(=O)c2cnccn2)C1 + O (water) → COC1CCC(N)C1 + O=C(O)c1cnccn1", "type": "hydrolysis of the C(=O)-N bond", "heat_of_reaction_kcal_per_mol": 11.6}
{"reaction": "COC1CCC(NC(=O)c2cnccn2)C1 + O[N+](=O)[O-] (nitric acid) → COC1CCC(NC(=O)c2cncc([N+](=O)[O-])n2)C1 + O (water)", "type": "nitration of the aromatic ring with nitric acid", "heat_of_reaction_kcal_per_mol": -24.5}
{"reaction": "COC1CCC(NC(=O)c2cnccn2)C1 + O[N+](=O)[O-] (nitric acid) → COC1CCC(NC(=O)c2nccnc2[N+](=O)[O-])C1 + O (water)", "type": "nitration of the aromatic ring with nitric acid", "heat_of_reaction_kcal_per_mol": -19.3}
{"reaction": "COC1CCC(NC(=O)c2cnccn2)C1 + ClCl (chlorine) → COC1CC(NC(=O)c2cnccn2)CC1Cl + Cl (hydrogen chloride)", "type": "chlorination of a saturated carbon", "heat_of_reaction_kcal_per_mol": -30.0}
{"reaction": "COC1CCC(NC(=O)c2cnccn2)C1 + ClCl (chlorine) → COC1CCC(NC(=O)c2cnc(Cl)cn2)C1 + Cl (hydrogen chloride)", "type": "chlorination of the aromatic ring", "heat_of_reaction_kcal_per_mol": -27.8}
{"reaction": "COC1CCC(NC(=O)c2cnccn2)C1 + ClCl (chlorine) → COC1CCC(NC(=O)c2cncc(Cl)n2)C1 + Cl (hydrogen chloride)", "type": "chlorination of the aromatic ring", "heat_of_reaction_kcal_per_mol": -30.0}